Computed torsional profiles (isolated molecules, the rest relaxed at each angle, atoms numbered as in the SMILES, hydrogens last, machine-learned potential, ±0.1 kcal/mol)

C=C/C=C/OC

C3-C4-O5-C6 angle (degrees): relative energy (kcal/mol)
- 0: 0.0
- 30: 1.9
- 60: 5.3
- 90: 5.6
- 120: 3.8
- 150: 2.3
- 180: 2.0
- 210: 2.3
- 240: 3.8
- 270: 5.6
- 300: 5.3
- 330: 1.9

C=C[C@@H]1CC1=O

C1-C2-C3-C4 angle (degrees): relative energy (kcal/mol)
- 0: 0.5
- 30: 1.4
- 60: 0.9
- 90: 0.1
- 120: 0.9
- 150: 2.1
- 180: 1.2
- 210: 0.0
- 240: 0.7
- 270: 2.5
- 300: 2.1
- 330: 0.5

C=CC/C=C/Cl

C2-C3-C4-C5 angle (degrees): relative energy (kcal/mol)
- 0: 0.3
- 30: 0.6
- 60: 1.9
- 90: 0.9
- 120: 0.0
- 150: 1.1
- 180: 2.5
- 210: 1.1
- 240: 0.0
- 270: 0.9
- 300: 1.9
- 330: 0.6

C[Si](C)(C)/C=C/[C@@H]1C[C@@H]1F

C1-Si2-C5-C6 angle (degrees): relative energy (kcal/mol)
- 0: 0.0
- 30: 0.6
- 60: 1.2
- 90: 0.6
- 120: 0.0
- 150: 0.6
- 180: 1.2
- 210: 0.6
- 240: 0.0
- 270: 0.6
- 300: 1.2
- 330: 0.6

C[P@@H]CCl

C1-P2-C3-Cl4 angle (degrees): relative energy (kcal/mol)
- 0: 3.9
- 30: 0.9
- 60: 0.1
- 90: 2.8
- 120: 4.1
- 150: 2.3
- 180: 1.9
- 210: 3.4
- 240: 3.6
- 270: 1.6
- 300: 1.6
- 330: 4.2